**Geometry (computed, gas phase, Å, at the energy minimum)**

**O=CC/N=C/c1ccc(C(F)(F)F)cc1, C10H8F3NO**

23
O=CC/N=C/c1ccc(C(F)(F)F)cc1
O 4.4326 -1.0351 3.3595
C 3.7327 -0.2880 2.7243
C 2.2536 -0.1162 2.9880
N 1.5689 0.2357 1.7650
C 0.5430 -0.4486 1.4575
C -0.2352 -0.1874 0.2384
C -1.3334 -0.9927 -0.0519
C -2.0871 -0.7725 -1.1997
C -1.7342 0.2600 -2.0562
C -2.5529 0.5460 -3.2805
F -1.7807 0.8262 -4.3365
F -3.3548 1.6047 -3.0970
F -3.3340 -0.4833 -3.6180
C -0.6376 1.0754 -1.7735
C 0.1091 0.8523 -0.6310
H 4.1380 0.3360 1.9104
H 1.8687 -1.0145 3.4801
H 2.1625 0.7247 3.6834
H 0.1866 -1.2690 2.0904
H -1.5997 -1.7979 0.6199
H -2.9353 -1.3998 -1.4279
H -0.3735 1.8745 -2.4512
H 0.9629 1.4694 -0.3933

Rotational constants (GHz): 2.155, 0.189, 0.183

**O=CC/N=C/c1ccc([N+](=O)[O-])cc1, C9H8N2O3**

22
O=CC/N=C/c1ccc([N+](=O)[O-])cc1
O -4.3299 1.5341 2.9181
C -3.1414 1.5025 2.7246
C -2.3559 0.2137 2.6232
N -1.2193 0.3920 1.7486
C -1.0796 -0.4448 0.8024
C 0.0391 -0.3664 -0.1486
C 0.1123 -1.2934 -1.1874
C 1.1566 -1.2500 -2.1021
C 2.1186 -0.2667 -1.9488
N 3.2321 -0.2149 -2.9067
O 3.2345 -1.0323 -3.8149
O 4.0858 0.6417 -2.7343
C 2.0742 0.6707 -0.9242
C 1.0253 0.6168 -0.0231
H -2.5446 2.4241 2.6226
H -3.0302 -0.5964 2.3299
H -1.9798 0.0041 3.6296
H -1.7855 -1.2689 0.6513
H -0.6513 -2.0536 -1.2828
H 1.2345 -1.9542 -2.9147
H 2.8506 1.4152 -0.8501
H 0.9539 1.3267 0.7873

Rotational constants (GHz): 2.776, 0.227, 0.216

**O=[N+]([O-])/C=N/CC(F)(F)F, C3H3F3N2O2**

13
O=[N+]([O-])/C=N/CC(F)(F)F
O -1.3934 -3.1523 -1.0146
N -1.5467 -2.1426 -0.3356
O -2.5605 -1.7913 0.2262
C -0.3266 -1.3050 -0.2265
N -0.3781 -0.2441 0.4286
C 0.8390 0.5325 0.5083
C 0.5664 1.9470 0.0443
F 0.1466 1.9657 -1.2224
F -0.3490 2.5545 0.7889
F 1.6939 2.6614 0.1105
H 0.5023 -1.7549 -0.7662
H 1.1443 0.5900 1.5514
H 1.6620 0.1391 -0.0929

Rotational constants (GHz): 3.539, 0.572, 0.551

**O=[N+]([O-])/C=N/C[N+](=O)[O-], C2H3N3O4**

12
O=[N+]([O-])/C=N/C[N+](=O)[O-]
O -0.4385 2.5773 1.9542
N -0.5570 1.3577 1.9233
O -0.7851 0.6231 2.8594
C -0.3981 0.7772 0.5669
N -0.4894 -0.4631 0.4336
C -0.2999 -0.9728 -0.8993
N 1.1753 -1.0291 -1.2395
O 1.8668 -0.0879 -0.8984
O 1.5369 -1.9988 -1.8785
H -0.2159 1.5530 -0.1697
H -0.7388 -0.3457 -1.6761
H -0.6562 -1.9910 -0.9759

Rotational constants (GHz): 4.819, 0.787, 0.734